Heats of reaction (computed, isolated molecules, 298.15 K, ±3 kJ/mol):

reaction	ΔH (kJ/mol)
COC1CCC(Cl)C1Cl + hydrogen chloride, Cl = COC1CCC(Cl)C1 + chlorine, ClCl	121.0
COC1C=CCC1 + hydrogen chloride, Cl = COC1CCC(Cl)C1	-63.8
COC1CC=CC1 + hydrogen chloride, Cl = COC1CCC(Cl)C1	-63.2
COC1CCC(O)C1 + hydrogen chloride, Cl = COC1CCC(Cl)C1 + water, O	-17.8
C=Cc1cc2ccc(S(C)(=O)=O)cc2o1 = C#Cc1cc2ccc(S(C)(=O)=O)cc2o1 + hydrogen, [H][H]	190.3
C#Cc1cc2cc(Cl)c(S(C)(=O)=O)cc2o1 + hydrogen chloride, Cl = C#Cc1cc2ccc(S(C)(=O)=O)cc2o1 + chlorine, ClCl	103.4
C#Cc1oc2cc(S(C)(=O)=O)ccc2c1[N+](=O)[O-] + water, O = C#Cc1cc2ccc(S(C)(=O)=O)cc2o1 + nitric acid, O[N+](=O)[O-]	100.2
C#Cc1cc2c([N+](=O)[O-])cc(S(C)(=O)=O)cc2o1 + water, O = C#Cc1cc2ccc(S(C)(=O)=O)cc2o1 + nitric acid, O[N+](=O)[O-]	116.6
COc1c(F)ncc(C(C)(C)Cl)c1F + hydrogen chloride, Cl = COc1c(F)ncc(C(C)C)c1F + chlorine, ClCl	120.5
COc1c(F)nc(Cl)c(C(C)C)c1F + hydrogen chloride, Cl = COc1c(F)ncc(C(C)C)c1F + chlorine, ClCl	118.6
propane, CCC + COc1c(F)ncc(C)c1F = COc1c(F)ncc(C(C)C)c1F + methane, C	-15.4
COc1c(F)nc([N+](=O)[O-])c(C(C)C)c1F + water, O = COc1c(F)ncc(C(C)C)c1F + nitric acid, O[N+](=O)[O-]	100.6
CC1CCC(C(N)=O)CC1Cl + hydrogen chloride, Cl = CC1CCC(C(N)=O)CC1 + chlorine, ClCl	134.9
CC1CCC(C(=O)O)CC1 + ammonia, N = CC1CCC(C(N)=O)CC1 + water, O	-2.2
CC1CCC(Cl)(C(N)=O)CC1 + hydrogen chloride, Cl = CC1CCC(C(N)=O)CC1 + chlorine, ClCl	136.1
CC1CCC(C)CC1 + formamide, NC=O = CC1CCC(C(N)=O)CC1 + methane, C	-33.2
CCCNC=CN(C)C = C=CCNC=CN(C)C + hydrogen, [H][H]	122.9
C=CCNCC(Br)N(C)C = C=CCNC=CN(C)C + hydrogen bromide, Br	76.5
propene, C=CC + CNC=CN(C)C = C=CCNC=CN(C)C + methane, C	-19.9
C=CC(Cl)NC=CN(C)C + hydrogen chloride, Cl = C=CCNC=CN(C)C + chlorine, ClCl	138.1
NCc1ccc(Cl)c(S(=O)(=O)NCF)c1 + hydrogen chloride, Cl = NCc1cccc(S(=O)(=O)NCF)c1 + chlorine, ClCl	110.2
methylamine, CN + Cc1cccc(S(=O)(=O)NCF)c1 = NCc1cccc(S(=O)(=O)NCF)c1 + methane, C	-17.3
NC(Cl)c1cccc(S(=O)(=O)NCF)c1 + hydrogen chloride, Cl = NCc1cccc(S(=O)(=O)NCF)c1 + chlorine, ClCl	139.9
NCc1cccc(S(=O)(=O)NCF)c1Cl + hydrogen chloride, Cl = NCc1cccc(S(=O)(=O)NCF)c1 + chlorine, ClCl	111.7
CC(C)C=CC(Cl)c1ccco1 + hydrogen chloride, Cl = CC(C)C=CCc1ccco1 + chlorine, ClCl	117.9
CC(C=CCc1ccco1)CCl + hydrogen chloride, Cl = CC(C)C=CCc1ccco1 + chlorine, ClCl	119.7
CC(C)C=CCc1occc1[N+](=O)[O-] + water, O = CC(C)C=CCc1ccco1 + nitric acid, O[N+](=O)[O-]	120.1
CC(C)CC(O)Cc1ccco1 = CC(C)C=CCc1ccco1 + water, O	45.5
CC(=O)C(O)C(=O)O + hydroxymethylcyclopropane, OCC1CC1 = CC(=O)C(O)C(=O)OCC1CC1 + water, O	-9.0
CC(=O)C(O)C(=O)OC(Cl)C1CC1 + hydrogen chloride, Cl = CC(=O)C(O)C(=O)OCC1CC1 + chlorine, ClCl	127.6
CCCCOC(=O)C(O)C(C)=O = CC(=O)C(O)C(=O)OCC1CC1 + hydrogen, [H][H]	151.1
CC(=O)C(O)C(=O)OCC1CC1Cl + hydrogen chloride, Cl = CC(=O)C(O)C(=O)OCC1CC1 + chlorine, ClCl	114.6